Isomers, computed (isolated molecules, 298.15 K)

C15H19ClN4O3S (±1.4 kJ/mol)

isomer: ΔH relative to the lowest isomer listed (kJ/mol)
N[C@@H](O)N1CCCC[C@H](S(=O)(=O)c2cnc3ccccc3n2)[C@H]1Cl: 0
N[C@@H](O)N1CCCC[C@@H](S(=O)(=O)c2cnc3ccccc3n2)[C@@H]1Cl: 2
N[C@@H](O)N1CCCC[C@H](S(=O)(=O)c2cnc3ccccc3n2)[C@@H]1Cl: 5
N[C@@H](O)N1CCCC[C@@H](S(=O)(=O)c2cnc3ccccc3n2)[C@H]1Cl: 7

C7H11F2NO3 (±1 kJ/mol)

CO/C(CC(F)F)=N/CCC(=O)O: 0
CO/C(CC(F)F)=N\CCC(=O)O: 20

C7H11NO4 (±2 kJ/mol)

CC(=O)NCC(=O)CCC(=O)O: 0
CC(=O)CN(C)C(=O)CC(=O)O: 39
CC(=O)OCN(C)C(=O)CC=O: 102

C11H16N4O2S (±1.2 kJ/mol)

C=Cc1nsc2c1[C@@H](C[N+](=O)[O-])[C@]2(NC)N(C)C: 0
C=Cc1nsc2c1[C@@H](C[N+](=O)[O-])[C@@]2(NC)N(C)C: 9

C7H10N2O4 (±1 kJ/mol)

CC(=O)NC/C=C/C(=O)C[N+](=O)[O-]: 0
CC(=O)NC/C=C\C(=O)C[N+](=O)[O-]: 1

C6H11NO3S (±2 kJ/mol)

CSCC(=O)[C@@H](O)NC(C)=O: 0
CO/C(CS)=N/CCC(=O)O: 41
CC(=O)NC[C@@H](C=O)[S@@](C)=O: 92
C=CCNS(=O)(=O)CC(C)=O: 129
C=C[C@@H](OC(C)=N)S(C)(=O)=O: 155

C13H24N4O3 (±4 kJ/mol)

CC(=O)N[C@@H]1CCC[C@]1(NO)C(=O)NC1CCNCC1: 0
O=C(O[C@@]12CNCC[C@H]1CNC2)[C@@H]1CCC[C@H](NO)N1: 115

C8H13NOS (±0.9 kJ/mol)

C#CN1CC[C@@H](CC)S[C@H]1O: 0
C#CN1CC[C@@H](CC)S[C@@H]1O: 0